## Computed conformers (isolated molecules, atoms numbered as in the SMILES, hydrogens last, ±0.4 kJ/mol)

### C[C@@]1(C(=O)c2nc[nH]n2)CO[C@@H]2C[C@](O)(Cl)CCO[C@@H]21

| conformer | shape | relative energy (kJ/mol) |
| --- | --- | --- |
| 1 | C1-C2-C3-O4 107°; C2-C3-C5-N6 -2°; C13-C14-O15-H31 -174° | 0.0 |
| 2 | C1-C2-C3-O4 108°; C2-C3-C5-N6 -3°; C13-C14-O15-H31 -55° | 3.3 |
| 3 | C1-C2-C3-O4 108°; C2-C3-C5-N6 177°; C13-C14-O15-H31 -55° | 6.6 |
| 4 | C1-C2-C3-O4 110°; C2-C3-C5-N6 1°; C13-C14-O15-H31 -58° | 8.8 |
| 5 | C1-C2-C3-O4 -71°; C2-C3-C5-N6 173°; C13-C14-O15-H31 -56° | 18.8 |

### C[C@@]1(C(=O)c2nc[nH]n2)CO[C@H]2C[C@@](O)(Cl)CCO[C@@H]21

| conformer | shape | relative energy (kJ/mol) |
| --- | --- | --- |
| 1 | C1-C2-C3-O4 113°; C2-C3-C5-N6 4°; C13-C14-O15-H31 53° | 0.0 |
| 2 | C1-C2-C3-O4 0°; C2-C3-C5-N6 -3°; C13-C14-O15-H31 53° | 0.2 |
| 3 | C1-C2-C3-O4 -1°; C2-C3-C5-N6 174°; C13-C14-O15-H31 54° | 3.8 |
| 4 | C1-C2-C3-O4 146°; C2-C3-C5-N6 -162°; C13-C14-O15-H31 53° | 9.2 |
| 5 | C1-C2-C3-O4 155°; C2-C3-C5-N6 -162°; C13-C14-O15-H31 50° | 10.3 |

### C[C@@]1(C(=O)c2nc[nH]n2)CO[C@H]2C[C@](O)(Cl)CCO[C@@H]21

| conformer | shape | relative energy (kJ/mol) |
| --- | --- | --- |
| 1 | C1-C2-C3-O4 113°; C2-C3-C5-N6 2°; C13-C14-O15-H31 -56° | 0.0 |
| 2 | C1-C2-C3-O4 -1°; C2-C3-C5-N6 -1°; C13-C14-O15-H31 -52° | 1.7 |
| 3 | C1-C2-C3-O4 113°; C2-C3-C5-N6 4°; C13-C14-O15-H31 -52° | 2.6 |
| 4 | C1-C2-C3-O4 114°; C2-C3-C5-N6 -177°; C13-C14-O15-H31 -56° | 2.9 |
| 5 | C1-C2-C3-O4 114°; C2-C3-C5-N6 -175°; C13-C14-O15-H31 -51° | 5.2 |